# Bonds broken and formed (computed, isolated molecules, 298.15 K, bond dissociation enthalpies in kJ/mol, ±2 kJ/mol)

CC(C)C1CCC(Br)CC1 + CCl → C + CC(C)C1(Cl)CCC(Br)CC1; broken H-C in CC(C)C1CCC(Br)CC1 406.2, C-Cl in CCl 349.7; formed H-C in C 438.0, C-Cl in CC(C)C1(Cl)CCC(Br)CC1 357.0; ΔH 755.9 - 795.0 = -39.1 kJ/mol